Conformers (computed, gas phase, atoms numbered as in the SMILES, hydrogens last, machine-learned potential, ±0.004 eV)

O=C[C@](CCO)(Oc1cnn[nH]1)[C@@H](O)[C@]12CCO[C@H]1CCSC2

| conformer | shape | ΔE (eV) |
| --- | --- | --- |
| 1 | O1-C2-C3-C4 -6°; C2-C3-C4-C5 -76°; C3-C4-C5-O6 57°; C4-C5-O6-H29 37°; C2-C3-O7-C8 8°; hydrogen bond O6-H···O1 2.12 Å; hydrogen bond N12-H···O6 1.86 Å | 0.000 |
| 2 | O1-C2-C3-C4 144°; C2-C3-C4-C5 -66°; C3-C4-C5-O6 60°; C4-C5-O6-H29 -162°; C2-C3-O7-C8 -83°; hydrogen bond N12-H···O1 2.00 Å | 0.006 |
| 3 | O1-C2-C3-C4 -26°; C2-C3-C4-C5 -179°; C3-C4-C5-O6 -79°; C4-C5-O6-H29 -177°; C2-C3-O7-C8 53°; hydrogen bond O14-H···O6 1.89 Å | 0.049 |
| 4 | O1-C2-C3-C4 125°; C2-C3-C4-C5 174°; C3-C4-C5-O6 169°; C4-C5-O6-H29 71°; C2-C3-O7-C8 73°; hydrogen bond N12-H···O1 2.11 Å | 0.080 |
| 5 | O1-C2-C3-C4 -5°; C2-C3-C4-C5 -158°; C3-C4-C5-O6 -78°; C4-C5-O6-H29 60°; C2-C3-O7-C8 65°; hydrogen bond O6-H···O14 1.89 Å | 0.199 |

C=Cc1nc(Br)co1

| conformer | shape | ΔE (eV) |
| --- | --- | --- |
| 1 | C1-C2-C3-N4 -180° | 0.000 |
| 2 | C1-C2-C3-N4 0° | 0.017 |

FC(F)(F)/C=C/C=C/C=C/c1cccs1

| conformer | shape | ΔE (eV) |
| --- | --- | --- |
| 1 | F1-C2-C5-C6 0°; C5-C6-C7-C8 180°; C7-C8-C9-C10 180°; C9-C10-C11-C12 -180° | 0.000 |
| 2 | F1-C2-C5-C6 -121°; C5-C6-C7-C8 180°; C7-C8-C9-C10 -180°; C9-C10-C11-C12 0° | 0.047 |
| 3 | F1-C2-C5-C6 2°; C5-C6-C7-C8 -28°; C7-C8-C9-C10 178°; C9-C10-C11-C12 177° | 0.135 |
| 4 | F1-C2-C5-C6 -1°; C5-C6-C7-C8 -180°; C7-C8-C9-C10 -22°; C9-C10-C11-C12 177° | 0.144 |
| 5 | F1-C2-C5-C6 -1°; C5-C6-C7-C8 27°; C7-C8-C9-C10 -178°; C9-C10-C11-C12 6° | 0.183 |

FC(F)(F)/C=C/C=C/C=C\c1cccs1

| conformer | shape | ΔE (eV) |
| --- | --- | --- |
| 1 | F1-C2-C5-C6 -120°; C5-C6-C7-C8 -180°; C7-C8-C9-C10 175°; C9-C10-C11-C12 -35° | 0.000 |
| 2 | F1-C2-C5-C6 1°; C5-C6-C7-C8 -27°; C7-C8-C9-C10 173°; C9-C10-C11-C12 -34° | 0.127 |
| 3 | F1-C2-C5-C6 120°; C5-C6-C7-C8 -25°; C7-C8-C9-C10 -174°; C9-C10-C11-C12 33° | 0.133 |
| 4 | F1-C2-C5-C6 120°; C5-C6-C7-C8 -180°; C7-C8-C9-C10 -37°; C9-C10-C11-C12 -30° | 0.194 |

Oc1cnc2nc[nH]c2c1

| conformer | shape | ΔE (eV) |
| --- | --- | --- |
| 1 | H11-O1-C2-C3 0° | 0.000 |
| 2 | H11-O1-C2-C3 -179° | 0.043 |

CN[C@H]1CNC[C@H]1NS(=O)(=O)c1ccccc1

| conformer | shape | ΔE (eV) |
| --- | --- | --- |
| 1 | C1-N2-C3-C4 166°; C6-C7-N8-S9 -94°; C7-N8-S9-O10 48°; N8-S9-C12-C13 -84°; hydrogen bond N8-H···N2 2.11 Å | 0.000 |
| 2 | C1-N2-C3-C4 167°; C6-C7-N8-S9 -102°; C7-N8-S9-O10 -164°; N8-S9-C12-C13 71°; hydrogen bond N8-H···N2 2.06 Å | 0.128 |
| 3 | C1-N2-C3-C4 62°; C6-C7-N8-S9 -156°; C7-N8-S9-O10 -166°; N8-S9-C12-C13 65° | 0.134 |
| 4 | C1-N2-C3-C4 151°; C6-C7-N8-S9 -127°; C7-N8-S9-O10 -160°; N8-S9-C12-C13 -109°; hydrogen bond N8-H···N2 2.10 Å | 0.146 |